# Enthalpies of homolysis (calculated, gas phase, 298.15 K, some bonds left out, ±2 kJ/mol)

## CP(C)COC(=O)OCc1ccco1

bond: radicals formed; enthalpy of homolysis (kJ/mol)
C-H: CP(C)COC(=O)OCc1[c]cco1 + hydrogen atom ([H]); 505.3
C-H: CP(C)COC(=O)OCc1c[c]co1 + hydrogen atom ([H]); 502.0
C-H: CP(C)COC(=O)OCc1cc[c]o1 + hydrogen atom ([H]); 500.9
C-C: [CH2]OC(=O)OCP(C)C + [c]1ccco1; 463.9
C-O: CP(C)CO[C]=O + [O]Cc1ccco1; 429.3
C-H: [CH2]P(C)COC(=O)OCc1ccco1 + hydrogen atom ([H]); 409.2
C-H: CP(C)[CH]OC(=O)OCc1ccco1 + hydrogen atom ([H]); 400.6
C-O: CP(C)C[O] + O=[C]OCc1ccco1; 395.1
C-H: CP(C)COC(=O)O[CH]c1ccco1 + hydrogen atom ([H]); 368.3
C-O: [CH2]P(C)C + [O]C(=O)OCc1ccco1; 348.8
C-P: methyl radical ([CH3]) + C[P]COC(=O)OCc1ccco1; 318.3
C-O: CP(C)COC([O])=O + [CH2]c1ccco1; 305.1
C-P: C[P]C + [CH2]OC(=O)OCc1ccco1; 300.4

## CS(=O)(=O)COC(=O)OCC1CCC1

C-H: [CH2]S(=O)(=O)COC(=O)OCC1CCC1 + hydrogen atom ([H]); 436.4
C-O: CS(=O)(=O)CO[C]=O + [O]CC1CCC1; 432.2
C-O: CS(=O)(=O)C[O] + O=[C]OCC1CCC1; 424.4
C-H: CS(=O)(=O)COC(=O)OCC1[CH]CC1 + hydrogen atom ([H]); 421.9
C-H: CS(=O)(=O)COC(=O)OCC1C[CH]C1 + hydrogen atom ([H]); 419.1
C-H: CS(=O)(=O)[CH]OC(=O)OCC1CCC1 + hydrogen atom ([H]); 416.1
C-H: CS(=O)(=O)COC(=O)O[CH]C1CCC1 + hydrogen atom ([H]); 410.9
C-H: CS(=O)(=O)COC(=O)OC[C]1CCC1 + hydrogen atom ([H]); 409.4
C-C: [CH2]OC(=O)OCS(C)(=O)=O + [CH]1CCC1; 384.9
C-O: CS(=O)(=O)COC([O])=O + [CH2]C1CCC1; 382.8
C-O: [CH2]S(C)(=O)=O + [O]C(=O)OCC1CCC1; 365.2
C-S: methyl radical ([CH3]) + O=C(OCC1CCC1)OC[S](=O)=O; 299.0
C-S: C[S](=O)=O + [CH2]OC(=O)OCC1CCC1; 280.3

## CS(=O)(=O)COC(=O)OCCN

C-H: [CH2]S(=O)(=O)COC(=O)OCCN + hydrogen atom ([H]); 441.5
C-O: CS(=O)(=O)CO[C]=O + NCC[O]; 436.7
C-O: CS(=O)(=O)C[O] + NCCO[C]=O; 427.9
C-H: CS(=O)(=O)[CH]OC(=O)OCCN + hydrogen atom ([H]); 423.3
N-H: CS(=O)(=O)COC(=O)OCC[NH] + hydrogen atom ([H]); 423.2
C-H: CS(=O)(=O)COC(=O)O[CH]CN + hydrogen atom ([H]); 420.5
C-O: CS(=O)(=O)COC([O])=O + [CH2]CN; 392.8
C-H: CS(=O)(=O)COC(=O)OC[CH]N + hydrogen atom ([H]); 377.3
C-N: [CH2]COC(=O)OCS(C)(=O)=O + amino radical ([NH2]); 369.2
C-O: [CH2]S(C)(=O)=O + NCCOC([O])=O; 368.7
C-C: [CH2]OC(=O)OCS(C)(=O)=O + [CH2]N; 356.2
C-S: methyl radical ([CH3]) + NCCOC(=O)OC[S](=O)=O; 304.8
C-S: C[S](=O)=O + [CH2]OC(=O)OCCN; 283.3

## CS(=O)(=O)COC(=O)OCc1cccs1

C-H: CS(=O)(=O)COC(=O)OCc1cc[c]s1 + hydrogen atom ([H]); 493.2
C-H: CS(=O)(=O)COC(=O)OCc1[c]ccs1 + hydrogen atom ([H]); 487.0
C-H: CS(=O)(=O)COC(=O)OCc1c[c]cs1 + hydrogen atom ([H]); 484.6
C-C: [CH2]OC(=O)OCS(C)(=O)=O + [c]1cccs1; 454.0
C-O: CS(=O)(=O)CO[C]=O + [O]Cc1cccs1; 439.2
C-H: [CH2]S(=O)(=O)COC(=O)OCc1cccs1 + hydrogen atom ([H]); 438.9
C-O: CS(=O)(=O)C[O] + O=[C]OCc1cccs1; 426.2
C-H: CS(=O)(=O)[CH]OC(=O)OCc1cccs1 + hydrogen atom ([H]); 417.8
C-O: [CH2]S(C)(=O)=O + [O]C(=O)OCc1cccs1; 369.1
C-H: CS(=O)(=O)COC(=O)O[CH]c1cccs1 + hydrogen atom ([H]); 364.4
C-O: CS(=O)(=O)COC([O])=O + [CH2]c1cccs1; 321.1
C-S: methyl radical ([CH3]) + O=C(OCc1cccs1)OC[S](=O)=O; 303.2
C-S: C[S](=O)=O + [CH2]OC(=O)OCc1cccs1; 282.6

## CS(=O)COC(=O)OCB(O)O

B-O: CS(=O)COC(=O)OC[B]O + hydroxyl radical ([OH]); 623.5
O-H: CS(=O)COC(=O)OCB([O])O + hydrogen atom ([H]); 485.4
C-B: [CH2]OC(=O)OCS(C)=O + O[B]O; 427.8
C-O: CS(=O)CO[C]=O + [O]CB(O)O; 413.1
C-H: [CH2]S(=O)COC(=O)OCB(O)O + hydrogen atom ([H]); 412.7
C-H: CS(=O)[CH]OC(=O)OCB(O)O + hydrogen atom ([H]); 397.8
C-H: CS(=O)COC(=O)O[CH]B(O)O + hydrogen atom ([H]); 386.0
C-O: CS(=O)COC([O])=O + [CH2]B(O)O; 355.2
C-O: [CH2]S(C)=O + [O]C(=O)OCB(O)O; 351.3
C-S: methyl radical ([CH3]) + O=[S]COC(=O)OCB(O)O; 236.6
C-S: C[S]=O + [CH2]OC(=O)OCB(O)O; 203.5

## CS(=O)COC(=O)OCCO

O-H: CS(=O)COC(=O)OCC[O] + hydrogen atom ([H]); 457.9
C-O: CS(=O)CO[C]=O + [O]CCO; 442.9
C-H: [CH2]S(=O)COC(=O)OCCO + hydrogen atom ([H]); 430.1
C-H: CS(=O)COC(=O)O[CH]CO + hydrogen atom ([H]); 425.9
C-H: CS(=O)[CH]OC(=O)OCCO + hydrogen atom ([H]); 416.7
C-O: [CH2]COC(=O)OCS(C)=O + hydroxyl radical ([OH]); 413.6
C-O: CS(=O)COC([O])=O + [CH2]CO; 400.3
C-H: CS(=O)COC(=O)OC[CH]O + hydrogen atom ([H]); 397.4
C-C: [CH2]OC(=O)OCS(C)=O + [CH2]O; 383.0
C-O: [CH2]S(C)=O + [O]C(=O)OCCO; 372.0
C-S: methyl radical ([CH3]) + O=[S]COC(=O)OCCO; 243.0
C-S: C[S]=O + [CH2]OC(=O)OCCO; 224.5

## CS(=O)COC(=O)OC[Si](C)(C)C

C-H: [CH2]S(=O)COC(=O)OC[Si](C)(C)C + hydrogen atom ([H]); 428.6
C-H: [CH2][Si](C)(C)COC(=O)OCS(C)=O + hydrogen atom ([H]); 424.8
C-H: CS(=O)[CH]OC(=O)OC[Si](C)(C)C + hydrogen atom ([H]); 416.8
C-H: CS(=O)COC(=O)O[CH][Si](C)(C)C + hydrogen atom ([H]); 400.2
C-O: CS(=O)CO[C]=O + C[Si](C)(C)C[O]; 397.4
C-Si: C[Si](C)COC(=O)OCS(C)=O + methyl radical ([CH3]); 385.7
C-Si: [CH2]OC(=O)OCS(C)=O + C[Si](C)C; 374.6
C-O: CS(=O)COC([O])=O + [CH2][Si](C)(C)C; 364.5
C-O: [CH2]S(C)=O + C[Si](C)(C)COC([O])=O; 359.9
C-S: methyl radical ([CH3]) + C[Si](C)(C)COC(=O)OC[S]=O; 233.3
C-S: C[S]=O + [CH2]OC(=O)OC[Si](C)(C)C; 214.8

## CSCOC(=O)OCC(F)F

C-F: CSCOC(=O)OC[CH]F + fluorine atom ([F]); 499.5
C-H: CSCOC(=O)OC[C](F)F + hydrogen atom ([H]); 431.8
C-O: CSCO[C]=O + [O]CC(F)F; 428.8
C-O: CSC[O] + O=[C]OCC(F)F; 424.2
C-H: CSCOC(=O)O[CH]C(F)F + hydrogen atom ([H]); 423.8
C-H: [CH2]SCOC(=O)OCC(F)F + hydrogen atom ([H]); 405.4
C-H: CS[CH]OC(=O)OCC(F)F + hydrogen atom ([H]); 400.3
C-C: [CH2]OC(=O)OCSC + F[CH]F; 394.1
C-O: CSCOC([O])=O + [CH2]C(F)F; 374.3
C-O: [CH2]SC + [O]C(=O)OCC(F)F; 349.0
C-S: methyl radical ([CH3]) + O=C(OC[S])OCC(F)F; 311.2
C-S: C[S] + [CH2]OC(=O)OCC(F)F; 307.0